Computed positions (Å), a relaxed molecule. Atoms in no particular order

C1: at (-3.066, 1.176, 3.726)
O2: at (2.579, -1.408, -2.948)
C3: at (3.467, -1.934, -3.939)
C4: at (-2.526, -0.592, 2.178)
C5: at (-1.903, 1.845, 3.364)
H6: at (-1.648, 2.782, 3.838)
H7: at (3.032, -1.826, -4.930)
C8: at (-1.060, 1.312, 2.396)
C9: at (-0.038, 0.236, -0.086)
H10: at (-4.271, -0.575, 3.415)
H11: at (1.175, 1.472, -2.141)
H12: at (-2.742, -1.545, 1.717)
H13: at (-3.719, 1.591, 4.479)
C14: at (2.310, -0.101, -3.088)
C15: at (0.859, -0.331, -1.078)
C16: at (1.394, 0.417, -2.053)
C17: at (-3.374, -0.044, 3.129)
C18: at (-1.376, 0.095, 1.788)
H19: at (4.418, -1.409, -3.909)
H20: at (-0.265, 1.304, -0.159)
N21: at (-0.547, -0.507, 0.821)
H22: at (-0.140, 1.819, 2.135)
O23: at (2.769, 0.585, -3.969)
H24: at (3.595, -2.980, -3.687)
H25: at (1.077, -1.387, -0.998)

Bonds of each atom but hydrogen, with their lengths:
C1: C5 1.390, H13 1.080, C17 1.393
O2: C3 1.431, C14 1.342
C3: O2 1.431, H7 1.088, H19 1.087, H24 1.084
C4: H12 1.080, C17 1.387, C18 1.395
C5: C1 1.390, H6 1.081, C8 1.390
C8: C5 1.390, C18 1.397, H22 1.082
C9: C15 1.453, H20 1.094, N21 1.278
C14: O2 1.342, C16 1.476, O23 1.207
C15: C9 1.453, C16 1.340, H25 1.081
C16: H11 1.081, C14 1.476, C15 1.340
C17: C1 1.393, C4 1.387, H10 1.081
C18: C4 1.395, C8 1.397, N21 1.409
N21: C9 1.278, C18 1.409
O23: C14 1.207

Double bonds: C9=N21, C14=O23, C15=C16
Aromatic bonds: C1:C5, C1:C17, C4:C17, C4:C18, C5:C8, C8:C18

SMILES: COC(=O)/C=C/C=N/c1ccccc1

Atoms in the order of the SMILES: C3, O2, C14, O23, C16, C15, C9, N21, C18, C4, C17, C1, C5, C8